**Bond dissociation enthalpies, calculated (gas phase, 298.15 K, some bonds left out, ±0.5 kcal/mol)**

**O=C(C=CO)CBr**

| bond | radicals formed | bond dissociation enthalpy (kcal/mol) |
| --- | --- | --- |
| C-O | [CH]=CC(=O)CBr + hydroxyl radical ([OH]) | 119.7 |
| C-H | O=C([C]=CO)CBr + hydrogen atom ([H]) | 116.9 |
| C-C | O=[C]CBr + [CH]=CO | 106.7 |
| O-H | [O]C=CC(=O)CBr + hydrogen atom ([H]) | 94.5 |
| C-H | O=C([CH]Br)C=CO + hydrogen atom ([H]) | 91.0 |
| C-C | O=[C]C=CO + [CH2]Br | 85.1 |
| C-Br | [CH2]C(=O)C=CO + bromine atom ([Br]) | 61.9 |

**CN(C)C1CC(C(N)=O)CO1**

| bond | radicals formed | bond dissociation enthalpy (kcal/mol) |
| --- | --- | --- |
| N-H | CN(C)C1CC(C([NH])=O)CO1 + hydrogen atom ([H]) | 113.8 |
| C-N | CN(C)C1CC([C]=O)CO1 + amino radical ([NH2]) | 101.2 |
| C-H | CN(C)C1[CH]C(C(N)=O)CO1 + hydrogen atom ([H]) | 98.7 |
| C-H | [CH2]N(C)C1CC(C(N)=O)CO1 + hydrogen atom ([H]) | 94.5 |
| C-H | CN(C)C1CC(C(N)=O)[CH]O1 + hydrogen atom ([H]) | 94.2 |
| C-H | CN(C)C1C[C](C(N)=O)CO1 + hydrogen atom ([H]) | 93.5 |
| C-H | CN(C)[C]1CC(C(N)=O)CO1 + hydrogen atom ([H]) | 92.1 |
| C-C | CN(C)C1C[CH]CO1 + N[C]=O | 86.6 |
| C-N | C[N]C + NC(=O)C1C[CH]OC1 | 80.7 |
| C-N | methyl radical ([CH3]) + C[N]C1CC(C(N)=O)CO1 | 80.4 |